# Bonds broken and formed, computed (gas phase, 298.15 K, bond dissociation enthalpies in kcal/mol, ±0.6 kcal/mol)

COC(=O)c1ccc(C(=O)O)cn1 + hydrogen sulfide (S) → O=C(O)S + 2-methoxycarbonylpyridine (COC(=O)c1ccccn1): ΔH 5.5 kcal/mol
  broken: C-C in COC(=O)c1ccc(C(=O)O)cn1 106.2, S-H in hydrogen sulfide (S) 90.9
  formed: C-S in O=C(O)S 78.1, C-H in 2-methoxycarbonylpyridine (COC(=O)c1ccccn1) 113.5

COC(=O)c1ccc(C(C)(C)C)nc1 + ammonia (N) → CC(C)(C)c1ccc(N)cn1 + methyl formate (COC=O): ΔH 12.2 kcal/mol
  broken: C-C in COC(=O)c1ccc(C(C)(C)C)nc1 108.5, N-H in ammonia (N) 107.2
  formed: C-N in CC(C)(C)c1ccc(N)cn1 104.1, C-H in methyl formate (COC=O) 99.4